**Computed conformers (isolated molecules, atoms numbered as in the SMILES, hydrogens last, ±0.4 kJ/mol)**

COC/N=C\C=C\[S@@](C)=O

conformer: shape | energy above the lowest (kJ/mol)
1: C1-O2-C3-N4 -66°; O2-C3-N4-C5 -170°; N4-C5-C6-C7 -179°; C6-C7-S8-C9 -119° | 0.0
2: C1-O2-C3-N4 -180°; O2-C3-N4-C5 -178°; N4-C5-C6-C7 -179°; C6-C7-S8-C9 -119° | 7.8
3: C1-O2-C3-N4 179°; O2-C3-N4-C5 63°; N4-C5-C6-C7 -178°; C6-C7-S8-C9 -117° | 8.2
4: C1-O2-C3-N4 -66°; O2-C3-N4-C5 -168°; N4-C5-C6-C7 178°; C6-C7-S8-C9 117° | 9.8
5: C1-O2-C3-N4 66°; O2-C3-N4-C5 177°; N4-C5-C6-C7 176°; C6-C7-S8-C9 117° | 10.4

COC/N=C/C=C/[SiH3]

1: C1-O2-C3-N4 -83°; O2-C3-N4-C5 -8°; N4-C5-C6-C7 179° | 0.0
2: C1-O2-C3-N4 180°; O2-C3-N4-C5 0°; N4-C5-C6-C7 -180° | 0.4
3: C1-O2-C3-N4 69°; O2-C3-N4-C5 131°; N4-C5-C6-C7 -179° | 4.1
4: C1-O2-C3-N4 -69°; O2-C3-N4-C5 -128°; N4-C5-C6-C7 4° | 14.5
5: C1-O2-C3-N4 -180°; O2-C3-N4-C5 180°; N4-C5-C6-C7 180° | 16.6

19
COC/N=C/C=C/[SiH3] conformer 1, 0.0 kJ/mol
C -0.2503 -1.1798 -2.9435
O -1.2218 -0.2276 -2.5536
C -0.6674 1.0410 -2.3192
N -0.0812 1.2708 -1.0161
C -0.2434 0.3869 -0.1137
C 0.2990 0.5879 1.2261
C 0.1438 -0.3103 2.2134
Si 0.8096 -0.0612 3.9261
H 0.5310 -1.2966 -2.1891
H 0.2153 -0.8911 -3.8889
H -0.7657 -2.1267 -3.0734
H 0.1054 1.2586 -3.0624
H -1.4728 1.7650 -2.4370
H -0.7950 -0.5375 -0.2980
H 0.8341 1.5179 1.3824
H -0.4084 -1.2174 1.9772
H 1.5125 1.2346 3.9766
H -0.2891 -0.0670 4.9119
H 1.7444 -1.1474 4.2811

19
COC/N=C/C=C/[SiH3] conformer 2, 0.4 kJ/mol
C 0.9930 -3.7133 -0.3793
O 0.6678 -2.3501 -0.2292
C -0.6871 -2.1157 -0.5270
N -1.0787 -0.7460 -0.3896
C -0.2070 0.1096 -0.0243
C -0.5783 1.5135 0.1217
C 0.2994 2.4598 0.4957
Si -0.1532 4.2493 0.6693
H 0.8350 -4.0463 -1.4093
H 0.3927 -4.3384 0.2881
H 2.0423 -3.8252 -0.1249
H -0.9026 -2.4197 -1.5583
H -1.3251 -2.7106 0.1374
H 0.8264 -0.1632 0.1879
H -1.6141 1.7522 -0.0935
H 1.3200 2.1391 0.6920
H -1.5863 4.4060 0.3566
H 0.1083 4.7236 2.0428
H 0.6475 5.0754 -0.2561

19
COC/N=C/C=C/[SiH3] conformer 3, 4.1 kJ/mol
C -1.0655 -0.7204 3.5952
O -0.5994 -1.7061 2.6922
C -1.0978 -1.5281 1.4011
N -0.5470 -0.3367 0.7840
C -0.0842 -0.4710 -0.3940
C 0.4761 0.6615 -1.1234
C 0.9520 0.5519 -2.3749
Si 1.6667 1.9821 -3.3169
H -2.1582 -0.7359 3.6487
H -0.7375 0.2745 3.2970
H -0.6544 -0.9679 4.5685
H -0.8433 -2.4353 0.8464
H -2.1880 -1.4073 1.4258
H -0.0833 -1.4378 -0.9124
H 0.4830 1.6054 -0.5904
H 0.9056 -0.4310 -2.8385
H 1.5951 3.1854 -2.4673
H 3.0717 1.7100 -3.6778
H 0.9085 2.2066 -4.5634

19
COC/N=C/C=C/[SiH3] conformer 4, 14.5 kJ/mol
C -3.0867 0.4048 -1.4088
O -3.0672 -0.1201 -0.0944
C -2.1623 0.5470 0.7336
N -0.7940 0.2739 0.3417
C -0.0087 -0.1215 1.2604
C 1.4110 -0.4205 1.0102
C 2.0205 -0.2270 -0.1703
Si 3.8062 -0.6364 -0.4502
H -3.8228 -0.1671 -1.9650
H -2.1110 0.3124 -1.8850
H -3.3804 1.4587 -1.3966
H -2.3116 1.6315 0.6661
H -2.3739 0.2119 1.7530
H -0.3637 -0.2621 2.2874
H 1.9632 -0.8201 1.8539
H 1.4082 0.1818 -0.9695
H 4.3675 -1.1689 0.8069
H 3.9456 -1.6453 -1.5189
H 4.5599 0.5670 -0.8545